Geometry, calculated (isolated molecules, Å, at the energy minimum):

34
C12H16N4O2
H -0.84 0.32 3.74
C -0.25 1.94 -0.28
C -1.37 1.01 3.10
C -1.12 1.90 0.96
H 2.52 -4.39 2.22
H 0.63 2.53 -0.02
H 0.04 -4.62 2.59
C 1.02 0.60 -1.98
C 2.22 -2.86 0.73
N -0.44 -3.17 1.21
H 1.95 1.14 -1.80
H 0.60 3.25 -2.54
C -0.99 2.62 -1.44
H 0.83 1.41 -3.97
H 1.28 -0.41 -2.29
N 1.36 -2.10 0.06
C 0.23 1.33 -3.07
H -2.36 0.63 2.87
H -0.66 0.75 -3.32
N -0.93 -0.31 -0.83
H -1.91 2.07 -1.64
C 1.81 -3.78 1.68
C 0.45 -3.91 1.88
H -1.27 3.63 -1.16
C 0.06 -2.28 0.34
H -1.91 -2.03 -0.49
H -1.47 1.98 3.57
N -0.21 2.66 -2.67
O -0.59 1.10 1.90
H 3.27 -2.71 0.50
C 0.25 0.53 -0.66
H 0.91 0.17 0.12
O -2.14 2.51 1.11
C -0.98 -1.49 -0.38
SMILES: COC(=O)[C@@H]1CNCC[C@@H]1/N=C\c1ncccn1

17
C6H8F2O
H 0.48 1.58 -0.72
C 0.73 -0.54 -0.95
C 0.54 -0.97 0.31
C -1.06 0.86 -1.96
H 1.27 -0.78 2.98
C 0.37 0.82 -1.48
H -1.78 0.65 -1.17
F -1.24 -0.04 -2.96
H 1.01 1.06 -2.33
H -0.23 0.04 3.52
C 0.20 -0.66 2.80
O -0.70 0.85 1.19
H 1.18 -1.23 -1.65
H -0.26 -1.64 2.92
F -1.33 2.09 -2.48
C -0.05 -0.16 1.40
H 0.87 -1.96 0.57
SMILES: CC(=O)/C=C\CC(F)F

18
C4H10N2O2
C 1.46 -1.10 -0.23
H -0.10 -0.13 1.84
C -0.55 1.17 0.36
N 0.37 0.59 1.30
O 0.86 -2.22 0.38
C 1.60 0.07 0.74
H -2.80 0.10 -1.90
H 0.91 -0.80 -1.13
O -1.64 -0.96 0.03
H -1.22 1.87 0.87
H -0.09 -2.03 0.41
H -1.99 1.62 -1.74
N -2.13 0.68 -1.44
H 2.46 -1.41 -0.55
H 2.12 0.89 0.23
H 0.00 1.75 -0.38
C -1.47 0.18 -0.36
H 2.23 -0.25 1.57
SMILES: NC(=O)CNCCO

45
C15H27NS2
H -2.63 -1.65 -1.65
H 3.15 -1.86 2.09
C -3.74 -0.67 -0.10
S 0.95 -0.56 2.47
H 0.54 0.51 -1.99
C 3.57 -1.25 1.29
H -2.28 2.91 -1.69
H -0.52 -1.51 -0.82
C -1.23 -1.24 -0.05
H -3.82 -0.70 0.98
H 1.67 1.70 -1.36
H 1.26 -2.64 0.48
C 1.55 0.14 0.88
H -4.70 -1.00 -0.49
C 3.30 -0.25 -0.94
H 2.68 -0.10 -1.82
H -0.98 -1.80 0.85
C -1.08 0.27 0.23
C -3.44 0.77 -0.57
C 2.53 -0.88 0.22
S -1.75 0.70 1.90
H 4.11 -0.91 -1.22
H -1.58 2.93 -0.07
H 1.32 -2.03 -1.18
H 4.01 -0.35 1.74
C 0.36 0.86 0.15
C 1.90 -2.18 -0.27
H 0.24 1.68 2.87
H -1.72 0.46 -1.78
H -3.79 1.49 0.17
H -2.87 -2.64 -0.23
C 0.65 1.34 -1.28
C -2.64 -1.62 -0.56
H 2.70 -2.89 -0.52
H -0.56 0.50 3.91
N -0.24 2.44 -1.68
C -0.24 0.71 2.89
H 0.22 3.32 -1.48
H 0.28 1.80 0.70
H 2.21 0.97 1.16
H 3.73 0.71 -0.65
C -1.95 0.97 -0.84
C -1.56 2.41 -1.04
H -3.98 0.98 -1.50
H 4.38 -1.82 0.82
SMILES: CC(C)(C)[C@@H]1SCS[C@@]23CCCC[C@H]2CNC[C@H]13